# Bond dissociation enthalpy by substituent (calculated, isolated molecules, 298.15 K, machine-learned potential, ±0.02 eV)

substituent	molecule	product	bond dissociation enthalpy (eV)
fluoro	NC(=O)C(O)C(=O)OCF	NC(=O)[C](O)C(=O)OCF + [H]	3.354
trifluoromethyl	NC(=O)C(O)C(=O)OCC(F)(F)F	NC(=O)[C](O)C(=O)OCC(F)(F)F + [H]	3.355
hydroxy	NC(=O)C(O)C(=O)OCO	NC(=O)[C](O)C(=O)OCO + [H]	3.358
chloro	NC(=O)C(O)C(=O)OCCl	NC(=O)[C](O)C(=O)OCCl + [H]	3.360
bromo	NC(=O)C(O)C(=O)OCBr	NC(=O)[C](O)C(=O)OCBr + [H]	3.361
mercapto	NC(=O)C(O)C(=O)OCS	NC(=O)[C](O)C(=O)OCS + [H]	3.365
H	COC(=O)C(O)C(N)=O	COC(=O)[C](O)C(N)=O + [H]	3.370
cyano	N#CCOC(=O)C(O)C(N)=O	N#CCOC(=O)[C](O)C(N)=O + [H]	3.372
methyl	CCOC(=O)C(O)C(N)=O	CCOC(=O)[C](O)C(N)=O + [H]	3.373
nitro	NC(=O)C(O)C(=O)OC[N+](=O)[O-]	NC(=O)[C](O)C(=O)OC[N+](=O)[O-] + [H]	3.374
cyclopropyl	NC(=O)C(O)C(=O)OCC1CC1	NC(=O)[C](O)C(=O)OCC1CC1 + [H]	3.374
ethynyl	C#CCOC(=O)C(O)C(N)=O	C#CCOC(=O)[C](O)C(N)=O + [H]	3.375
vinyl	C=CCOC(=O)C(O)C(N)=O	C=CCOC(=O)[C](O)C(N)=O + [H]	3.377
amino	NCOC(=O)C(O)C(N)=O	NCOC(=O)[C](O)C(N)=O + [H]	3.378
isopropyl	CC(C)COC(=O)C(O)C(N)=O	CC(C)COC(=O)[C](O)C(N)=O + [H]	3.384
tert-butyl	CC(C)(C)COC(=O)C(O)C(N)=O	CC(C)(C)COC(=O)[C](O)C(N)=O + [H]	3.384
dimethylamino	CN(C)COC(=O)C(O)C(N)=O	CN(C)COC(=O)[C](O)C(N)=O + [H]	3.386
benzyl	NC(=O)C(O)C(=O)OCCc1ccccc1	NC(=O)[C](O)C(=O)OCCc1ccccc1 + [H]	3.387
ethyl	CCCOC(=O)C(O)C(N)=O	CCCOC(=O)[C](O)C(N)=O + [H]	3.394
acetoxy	CC(=O)OCOC(=O)C(O)C(N)=O	CC(=O)OCOC(=O)[C](O)C(N)=O + [H]	3.399
formyl	NC(=O)C(O)C(=O)OCC=O	NC(=O)[C](O)C(=O)OCC=O + [H]	3.404
aminomethyl	NCCOC(=O)C(O)C(N)=O	NCCOC(=O)[C](O)C(N)=O + [H]	3.423
methoxycarbonyl	COC(=O)COC(=O)C(O)C(N)=O	COC(=O)COC(=O)[C](O)C(N)=O + [H]	3.426
acetyl	CC(=O)COC(=O)C(O)C(N)=O	CC(=O)COC(=O)[C](O)C(N)=O + [H]	3.437
carboxy	NC(=O)C(O)C(=O)OCC(=O)O	NC(=O)[C](O)C(=O)OCC(=O)O + [H]	3.440
methylsulfonyl	CS(=O)(=O)COC(=O)C(O)C(N)=O	CS(=O)(=O)COC(=O)[C](O)C(N)=O + [H]	3.444
methylthio	CSCOC(=O)C(O)C(N)=O	CSCOC(=O)[C](O)C(N)=O + [H]	3.455
hydroxymethyl	NC(=O)C(O)C(=O)OCCO	NC(=O)[C](O)C(=O)OCCO + [H]	3.483
acetamido	CC(=O)NCOC(=O)C(O)C(N)=O	CC(=O)NCOC(=O)[C](O)C(N)=O + [H]	3.525
phenyl	NC(=O)C(O)C(=O)OCc1ccccc1	NC(=O)[C](O)C(=O)OCc1ccccc1 + [H]	3.652
methoxy	COCOC(=O)C(O)C(N)=O	COCOC(=O)[C](O)C(N)=O + [H]	3.657
carbamoyl	NC(=O)COC(=O)C(O)C(N)=O	NC(=O)COC(=O)[C](O)C(N)=O + [H]	3.662